Bonds broken and formed (calculated, isolated molecules, 298.15 K, bond dissociation enthalpies in kcal/mol, ±0.6 kcal/mol)

C=CCC(CO)Cc1ccc(C)cc1 + ClCl (chlorine) -> C=CCC(CO)Cc1ccc(C)c(Cl)c1 + Cl (hydrogen chloride)
Broken: C-H in C=CCC(CO)Cc1ccc(C)cc1 112.4, Cl-Cl in ClCl (chlorine) 57.8
Formed: C-Cl in C=CCC(CO)Cc1ccc(C)c(Cl)c1 97.9, H-Cl in Cl (hydrogen chloride) 103.0
ΔH = 170.2 - 200.9 = -30.7 kcal/mol

NC(CCc1ccccc1)CC1CC1 + O (water) -> NC(CO)CCc1ccccc1 + C1CC1 (cyclopropane)
Broken: C-C in NC(CCc1ccccc1)CC1CC1 98.9, O-H in O (water) 118.6
Formed: C-O in NC(CO)CCc1ccccc1 96.2, C-H in C1CC1 (cyclopropane) 108.7
ΔH = 217.5 - 204.9 = 12.6 kcal/mol